# Enthalpies of homolysis, computed (gas phase, 298.15 K, from a machine-learned potential, ±2 kJ/mol)

## CCc1cc(C)ccc1C(N)=O

bond: radicals formed; enthalpy of homolysis (kJ/mol)
C-C: [CH3] + [CH2]c1cc(C)ccc1C(N)=O; 327
C-H: C[CH]c1cc(C)ccc1C(N)=O + [H]; 372
C-H: [CH2]c1ccc(C(N)=O)c(CC)c1 + [H]; 375
C-N: CCc1cc(C)ccc1[C]=O + [NH2]; 405
C-C: CCc1[c]ccc(C)c1 + N[C]=O; 418
C-H: [CH2]Cc1cc(C)ccc1C(N)=O + [H]; 427
C-C: [CH2]C + Cc1c[c]c(C(N)=O)cc1; 432
C-C: CCc1c[c]ccc1C(N)=O + [CH3]; 433
N-H: CCc1cc(C)ccc1C([NH])=O + [H]; 462
C-H: CCc1cc(C)c[c]c1C(N)=O + [H]; 464
C-H: CCc1[c]c(C)ccc1C(N)=O + [H]; 471
C-H: CCc1cc(C)[c]cc1C(N)=O + [H]; 472

## CC(=O)NC1CCC(S(C)(=O)=O)C(N)C1

C-S: CC(=O)NC1CCC([S](=O)=O)C(N)C1 + [CH3]; 301
C-S: CC(=O)NC1CC[CH]C(N)C1 + C[S](=O)=O; 302
C-N: CC(=O)NC1C[CH]C(S(C)(=O)=O)CC1 + [NH2]; 366
C-C: [CH3] + CS(=O)(=O)C1CCC(N[C]=O)CC1N; 370
C-H: CC(=O)NC1CCC(S(C)(=O)=O)[C](N)C1 + [H]; 379
C-H: CC(=O)N[C]1CCC(S(C)(=O)=O)C(N)C1 + [H]; 404
C-N: CC([NH])=O + CS(=O)(=O)C1CC[CH]CC1N; 405
C-N: C[C]=O + CS(=O)(=O)C1CCC([NH])CC1N; 410
C-H: CC(=O)NC1CC[C](S(C)(=O)=O)C(N)C1 + [H]; 412
C-H: CC(=O)NC1C[CH]C(S(C)(=O)=O)C(N)C1 + [H]; 412
C-H: [CH2]C(=O)NC1CCC(S(C)(=O)=O)C(N)C1 + [H]; 420
C-H: CC(=O)NC1[CH]CC(S(C)(=O)=O)C(N)C1 + [H]; 428
N-H: CC(=O)NC1CCC(S(C)(=O)=O)C([NH])C1 + [H]; 431
C-H: CC(=O)NC1[CH]C(N)C(S(C)(=O)=O)CC1 + [H]; 431
C-H: [CH2]S(=O)(=O)C1CCC(NC(C)=O)CC1N + [H]; 445
N-H: CC(=O)[N]C1CCC(S(C)(=O)=O)C(N)C1 + [H]; 458